**Heats of reaction (computed, isolated molecules, 298.15 K, ±0.5 kcal/mol)**

reaction: reaction enthalpy (kcal/mol)
NC1NN=NC1Cl + hydrogen chloride (Cl) = NC1CN=NN1 + chlorine (ClCl): 27.9
NC1(Cl)CN=NN1 + hydrogen chloride (Cl) = NC1CN=NN1 + chlorine (ClCl): 31.9